Relaxed molecules, calculated positions (nm). Atoms in no particular order

atom  x (nm)   y (nm)   z (nm)
H1    0.2945   -0.2206  -0.1683
H2    0.0055   0.1533   -0.1285
C3    -0.0458  -0.0179  0.0970
H4    -0.1634  0.1952   -0.1520
C5    -0.2787  0.0419   0.0359
H6    -0.1362  -0.0474  -0.0951
N7    0.1782   0.0826   0.0485
C8    -0.0908  0.1612   -0.0783
H9    0.0974   -0.0794  -0.1512
C10   -0.1362  0.0290   -0.0169
H11   -0.0825  0.2382   -0.0015
C12   0.2620   -0.1876  -0.0683
H13   -0.0476  0.0553   0.1779
C14   0.1215   -0.1327  -0.0595
C15   0.1001   -0.0469  0.0630
O16   0.2452   0.0993   -0.0523
H17   -0.3142  -0.0521  0.0781
H18   0.0540   -0.2187  -0.0536
H19   0.1483   -0.0933  0.1489
H20   -0.3470  0.0715   -0.0436
O21   0.1702   0.1616   0.1408
H22   -0.0862  -0.1109  0.1379
O23   0.3347   -0.1990  0.0271
H24   -0.2833  0.1178   0.1142

Bonds of each atom but hydrogen, with their lengths:
C3: C10 0.1528, H13 0.1091, C15 0.1526, H22 0.1093
C5: C10 0.1525, H17 0.1090, H20 0.1089, H24 0.1091
N7: C15 0.1519, O16 0.1222, O21 0.1218
C8: H2 0.1089, H4 0.1089, C10 0.1527, H11 0.1091
C10: C3 0.1528, C5 0.1525, H6 0.1093, C8 0.1527
C12: H1 0.1102, C14 0.1511, O23 0.1205
C14: H9 0.1088, C12 0.1511, C15 0.1511, H18 0.1095
C15: C3 0.1526, N7 0.1519, C14 0.1511, H19 0.1089
O16: N7 0.1222
O21: N7 0.1218
O23: C12 0.1205

Double bonds: N7=O21, C12=O23

SMILES: CC(C)C[C@@H](CC=O)[N+](=O)[O-]

Atoms in the order of the SMILES: C5, C10, C8, C3, C15, C14, C12, O23, N7, O21, O16


atom  x (nm)   y (nm)   z (nm)
H1    -0.0850  0.1383   0.0040
H2    -0.1911  0.0564   0.2140
C3    0.2114   0.0211   -0.1027
H4    0.2054   0.0459   0.1040
H5    -0.2967  0.0337   0.0920
C6    0.1536   0.0089   0.0164
C7    0.0204   -0.0518  0.0374
N8    -0.2063  0.0058   0.1278
C9    -0.0790  -0.0672  -0.0745
H10   -0.1416  -0.1549  -0.0718
H11   0.1687   -0.0143  -0.1951
Br12  0.3795   0.1033   -0.1253
C13   -0.1029  0.0350   0.0325
H14   0.0158   -0.1281  0.1139
H15   -0.0521  -0.0317  -0.1728

Bonds of each atom but hydrogen, with their lengths:
C3: C6 0.1329, H11 0.1078, Br12 0.1885
C6: C3 0.1329, H4 0.1083, C7 0.1479
C7: C6 0.1479, C9 0.1505, C13 0.1509, H14 0.1081
N8: H2 0.1011, H5 0.1012, C13 0.1436
C9: C7 0.1505, H10 0.1078, C13 0.1499, H15 0.1079
Br12: C3 0.1885
C13: H1 0.1086, C7 0.1509, N8 0.1436, C9 0.1499

Double bond: C3=C6

SMILES: N[C@@H]1C[C@H]1/C=C/Br

Atoms in the order of the SMILES: N8, C13, C9, C7, C6, C3, Br12